**Calculated tautomers (isolated molecules, 298.15 K, ±3 kJ/mol)**

tautomer A: tautomer B, ΔH (A to B) (kJ/mol), ΔG (A to B) (kJ/mol), B at equilibrium (%)
O=C(O)C1C=c2cccc([N+](=O)[O-])c2=N1: O=C(O)c1cc2cccc([N+](=O)[O-])c2[nH]1, -171, -169, >99
O=[N+]([O-])c1cccc2c1=NC(=C(O)O)C=2: O=C(O)c1cc2cccc([N+](=O)[O-])c2[nH]1, -151, -152, >99
O=C(O)C1=CC2=CC=CC([N+](=O)[O-])C2=N1: O=C(O)c1cc2cccc([N+](=O)[O-])c2[nH]1, -188, -184, >99
OC(O)=C1C=c2ccccc2=N1: O=C(O)c1cc2ccccc2[nH]1, -130, -131, >99
O=C(O)C1C=c2ccccc2=N1: O=C(O)c1cc2ccccc2[nH]1, -132, -131, >99
O=C(O)C1C=CC=C2C=C(c3ccccc3)N=C21: O=C(O)c1cccc2cc(-c3ccccc3)[nH]c12, -161, -160, >99
O=C(O)C1C=CC=C2C=C(CO)N=C21: O=C(O)c1cccc2cc(CO)[nH]c12, -165, -164, >99
O=C(O)C1C=CC=C2C=C(F)N=C21: O=C(O)c1cccc2cc(F)[nH]c12, -153, -152, >99
O=C(O)C1C=CC=C2C=C([N+](=O)[O-])N=C21: O=C(O)c1cccc2cc([N+](=O)[O-])[nH]c12, -175, -173, >99